**Enthalpies of homolysis of CSCC(O)CCc1ccccc1, computed (gas phase, 298.15 K, ±0.6 kcal/mol)**

| bond | radicals formed | enthalpy of homolysis (kcal/mol) |
| --- | --- | --- |
| C-H | CSCC(O)CCc1[c]cccc1 + [H] | 113.2 |
| C-H | CSCC(O)CCc1cc[c]cc1 + [H] | 112.8 |
| C-H | CSCC(O)CCc1c[c]ccc1 + [H] | 112.4 |
| O-H | CSCC([O])CCc1ccccc1 + [H] | 108.5 |
| C-C | [CH2]CC(O)CSC + [c]1ccccc1 | 103.9 |
| C-H | CSCC(O)[CH]Cc1ccccc1 + [H] | 101.3 |
| C-O | CSC[CH]CCc1ccccc1 + [OH] | 95.7 |
| C-H | [CH2]SCC(O)CCc1ccccc1 + [H] | 94.9 |
| C-H | CS[CH]C(O)CCc1ccccc1 + [H] | 94.9 |
| C-H | CSC[C](O)CCc1ccccc1 + [H] | 92.3 |
| C-H | CSCC(O)C[CH]c1ccccc1 + [H] | 88.9 |
| C-C | CSC[CH]O + [CH2]Cc1ccccc1 | 87.1 |
| C-C | [CH2]SC + O[CH]CCc1ccccc1 | 81.5 |
| C-C | [CH2]C(O)CSC + [CH2]c1ccccc1 | 79.6 |
| C-S | C[S] + [CH2]C(O)CCc1ccccc1 | 75.9 |
| C-S | [CH3] + OC(C[S])CCc1ccccc1 | 74.2 |